## Bonds broken and formed, computed (isolated molecules, 298.15 K, bond dissociation enthalpies in kJ/mol, ±1.9 kJ/mol)

CC1COC(C)C1 + S -> CC1CC(S)CO1 + C; broken C-C in CC1COC(C)C1 366, S-H in S 380; formed C-S in CC1CC(S)CO1 303, C-H in C 438; ΔH 746 - 741 = 5 kJ/mol

O=C=C(F)CCCl + N -> NCCCl + O=C=CF; broken C-C in O=C=C(F)CCCl 387, N-H in N 449; formed C-N in NCCCl 360, C-H in O=C=CF 425; ΔH 836 - 785 = 51 kJ/mol